Computed isomers (gas phase, 298.15 K):

C8H11ClO2 (±0.02 eV)

isomer: relative enthalpy (eV)
- CC#C[C@@H](CCCl)OC(C)=O: 0.245
- C=C[C@@H](Cl)OC/C=C/C(C)=O: 0.584
- C=CCCC(=O)O[C@@H](Cl)C=C: 0.000
- C=C[C@@H](CCl)OC/C=C/C=O: 0.962
- C=C[C@@H](OC/C=C\Cl)C(C)=O: 0.854

C4H9NO3 (±0.016 eV)

- CCOC(=O)OCN: 0.000
- C[C@@H](CCO)[N+](=O)[O-]: 2.970

C13H16N4O5 (±0.014 eV)

- COC(=O)[C@@H]1C[C@@](OC#N)([C@H](C)c2ccon2)N[C@H](C=O)N1: 0.000
- COC(=O)[C@@H]1C[C@@](OC#N)([C@@H](C)c2ccon2)N[C@H](C=O)N1: 0.171
- COC(=O)[C@@H]1C[C@@](OC#N)([C@H](C)c2ccon2)N[C@@H](C=O)N1: 0.060
- COC(=O)[C@@H]1C[C@@](OC#N)([C@@H](C)c2ccon2)N[C@@H](C=O)N1: 0.025

C9H12BrN (±0.02 eV)

- N[C@@H](CBr)Cc1ccccc1: 0.206
- CC(C)(C)c1cccnc1Br: 0.472
- CCc1cccc(NCBr)c1: 0.199
- CC[C@@H](Br)c1ccc(N)cc1: 0.000
- CC(C)(C)c1cncc(Br)c1: 0.357

C7H12N2S (±0.009 eV)

- CS/C=C/N(C)CCC#N: 0.000
- CS/C=C\N(C)CCC#N: 0.052

C15H21FO2S (±0.013 eV)

- COc1cc(SC)ccc1OC[C@@H]1CCCC[C@H]1F: 0.043
- COc1cc(SC)ccc1OC[C@@H]1CCCC[C@@H]1F: 0.000